# Computed proton affinities (gas phase, 298.15 K, ±0.5 kcal/mol)

## N#Cc1cnc(Br)cn1

ion formed,atom,proton affinity (kcal/mol)
N#Cc1c[nH+]c(Br)cn1,N,193.4
N#Cc1cnc(Br)c[nH+]1,N,192.8
[NH+]#Cc1cnc(Br)cn1,N,184.2

## N#Cc1cnc(C(=O)O)cn1

ion formed,atom,proton affinity (kcal/mol)
N#Cc1c[nH+]c(C(=O)O)cn1,N,197.1
N#Cc1cnc(C(=O)O)c[nH+]1,N,192.4
N#Cc1cnc(C(O)=[OH+])cn1,O,187.7
[NH+]#Cc1cnc(C(=O)O)cn1,N,181.0
N#Cc1cnc(C(=O)[OH2+])cn1,O,168.0

## N#Cc1cnc(C=O)cn1

ion formed,atom,proton affinity (kcal/mol)
N#Cc1c[nH+]c(C=O)cn1,N,194.6
N#Cc1cnc(C=O)c[nH+]1,N,192.2
N#Cc1cnc(C=[OH+])cn1,O,183.9
[NH+]#Cc1cnc(C=O)cn1,N,181.4

## N#Cc1cnc(CO)cn1

ion formed,atom,proton affinity (kcal/mol)
N#Cc1c[nH+]c(CO)cn1,N,205.8
N#Cc1cnc(CO)c[nH+]1,N,202.0
[NH+]#Cc1cnc(CO)cn1,N,188.7